Electron affinities of radicals (calculated, isolated molecules, 298.15 K, from a machine-learned potential, ±0.5 kcal/mol):

radical: anion | electron affinity (kcal/mol)
CN(C)C1=C[N]C(C2CC2)=N1: CN(C)c1c[n-]c(C2CC2)n1 | 41.3